**Calculated bond dissociation enthalpies (isolated molecules, 298.15 K, ±2 kJ/mol)**

**C=CC=C(O)C(=O)S**

bond: radicals formed | bond dissociation enthalpy (kJ/mol)
C-C: [CH]=C + [CH]=C(O)C(=O)S | 504.0
C-O: C=CC=[C]C(=O)S + [OH] | 480.0
C-C: C=CC=[C]O + O=[C]S | 405.5
C-S: C=CC=C(O)[C]=O + [SH] | 319.3
C-H: [CH]=CC=C(O)C(=O)S + [H] | 468.3
C-H: C=[C]C=C(O)C(=O)S + [H] | 410.1
C-H: C=C[C]=C(O)C(=O)S + [H] | 446.3
O-H: C=CC=C([O])C(=O)S + [H] | 336.0
S-H: C=CC=C(O)C(=O)[S] + [H] | 371.6

**Cc1ccc(C2=CC(=O)OC2=O)cc1**

C-C: [CH3] + O=C1C=C(c2cc[c]cc2)C(=O)O1 | 435.8
C-C: Cc1cc[c]cc1 + O=C1[C]=CC(=O)O1 | 533.8
C-H: [CH2]c1ccc(C2=CC(=O)OC2=O)cc1 + [H] | 368.2
C-H: Cc1[c]cc(C2=CC(=O)OC2=O)cc1 + [H] | 472.7
C-H: Cc1c[c]c(C2=CC(=O)OC2=O)cc1 + [H] | 469.9
C-H: Cc1ccc(C2=[C]C(=O)OC2=O)cc1 + [H] | 495.6

**FC(F)(F)CNCc1ccccc1**

C-F: [F] + F[C](F)CNCc1ccccc1 | 532.4
C-C: F[C](F)F + [CH2]NCc1ccccc1 | 388.9
C-N: [CH2]C(F)(F)F + [NH]Cc1ccccc1 | 357.9
C-N: [NH]CC(F)(F)F + [CH2]c1ccccc1 | 302.8
C-C: [CH2]NCC(F)(F)F + [c]1ccccc1 | 402.2
C-H: FC(F)(F)[CH]NCc1ccccc1 + [H] | 384.2
N-H: FC(F)(F)C[N]Cc1ccccc1 + [H] | 405.6
C-H: FC(F)(F)CN[CH]c1ccccc1 + [H] | 345.2
C-H: FC(F)(F)CNCc1[c]cccc1 + [H] | 472.2
C-H: FC(F)(F)CNCc1c[c]ccc1 + [H] | 470.8
C-H: FC(F)(F)CNCc1cc[c]cc1 + [H] | 472.2